**Bond dissociation enthalpy by substituent, computed (isolated molecules, 298.15 K, ±0.5 kcal/mol)**

substituent: molecule, product, bond dissociation enthalpy (kcal/mol)
isopropyl: CC(C)COC(=O)CC(N)=O, CC(C)COC(=O)[CH]C(N)=O + [H], 92.9
ethyl: CCCOC(=O)CC(N)=O, CCCOC(=O)[CH]C(N)=O + [H], 92.9
chloromethyl: NC(=O)CC(=O)OCCCl, NC(=O)[CH]C(=O)OCCCl + [H], 93.0
fluoro: NC(=O)CC(=O)OCF, NC(=O)[CH]C(=O)OCF + [H], 93.0
allyl: C=CCCOC(=O)CC(N)=O, C=CCCOC(=O)[CH]C(N)=O + [H], 93.2
benzyl: NC(=O)CC(=O)OCCc1ccccc1, NC(=O)[CH]C(=O)OCCc1ccccc1 + [H], 94.2
acetyl: CC(=O)COC(=O)CC(N)=O, CC(=O)COC(=O)[CH]C(N)=O + [H], 94.4
dihydroxyboryl: NC(=O)CC(=O)OCB(O)O, NC(=O)[CH]C(=O)OCB(O)O + [H], 95.9

hydroxymethyl: COC(=O)CCCCO, COC(=O)[CH]CCCO + [H], 90.6
cyclopropyl: COC(=O)CCCC1CC1, COC(=O)[CH]CCC1CC1 + [H], 93.8
methyl: CCCCC(=O)OC, CCC[CH]C(=O)OC + [H], 94.0
vinyl: C=CCCCC(=O)OC, C=CCC[CH]C(=O)OC + [H], 94.5
methoxycarbonyl: COC(=O)CCCC(=O)OC, COC(=O)[CH]CCC(=O)OC + [H], 94.6
ethynyl: C#CCCCC(=O)OC, C#CCC[CH]C(=O)OC + [H], 95.0
fluoro: COC(=O)CCCF, COC(=O)[CH]CCF + [H], 95.0
carbamoyl: COC(=O)CCCC(N)=O, COC(=O)[CH]CCC(N)=O + [H], 95.3

formyl: CC(C)(C)CNC(=O)NCC=O, CC(C)(C)CNC(=O)N[CH]C=O + [H], 77.9
ethynyl: C#CCNC(=O)NCC(C)(C)C, C#C[CH]NC(=O)NCC(C)(C)C + [H], 81.8
methoxycarbonyl: COC(=O)CNC(=O)NCC(C)(C)C, COC(=O)[CH]NC(=O)NCC(C)(C)C + [H], 82.9
cyano: CC(C)(C)CNC(=O)NCC#N, CC(C)(C)CNC(=O)N[CH]C#N + [H], 84.3
nitro: CC(C)(C)CNC(=O)NC[N+](=O)[O-], CC(C)(C)CNC(=O)N[CH][N+](=O)[O-] + [H], 87.4
isopropyl: CC(C)CNC(=O)NCC(C)(C)C, CC(C)[CH]NC(=O)NCC(C)(C)C + [H], 93.5
acetamido: CC(=O)NCNC(=O)NCC(C)(C)C, CC(=O)N[CH]NC(=O)NCC(C)(C)C + [H], 93.8
bromo: CC(C)(C)CNC(=O)NCBr, CC(C)(C)CNC(=O)N[CH]Br + [H], 97.1